Bond lengths and angles (computed, isolated molecules, atoms numbered as in the SMILES, hydrogens last)

**COC(=O)N(C(=O)[C@H]1CC[C@@H]1S(C)(=O)=O)S(=O)(=O)c1cnco1**

bond: length (Å)
C1-O2: 1.439
O2-C3: 1.316
C3=O4: 1.195
C3-N5: 1.452
N5-C6: 1.417
C6=O7: 1.209
C6-C8: 1.499
C8-C9: 1.556
C9-C10: 1.544
C10-C11: 1.542
C11-S12: 1.769
S12-C13: 1.765
S12=O14: 1.436
S12=O15: 1.434
N5-S16: 1.665
S16=O17: 1.418
S16=O18: 1.417
S16-C19: 1.730
C19:C20: 1.352
C20:N21: 1.385
N21:C22: 1.290
C22:O23: 1.352
C11-C8: 1.538
O23:C19: 1.363
C1-H24: 1.086
C1-H25: 1.086
C1-H26: 1.083
C8-H27: 1.088
C9-H28: 1.089
C9-H29: 1.084
C10-H30: 1.088
C10-H31: 1.085
C11-H32: 1.088
C13-H33: 1.087
C13-H34: 1.086
C13-H35: 1.088
C20-H36: 1.074
C22-H37: 1.075

angle: value (degrees)
C1-O2-C3: 113.8
O2-C3-O4: 127.6
O2-C3-N5: 109.3
O4-C3-N5: 123.1
C3-N5-C6: 114.4
C3-N5-S16: 114.7
C6-N5-S16: 129.6
N5-C6-O7: 117.2
N5-C6-C8: 120.0
O7-C6-C8: 122.8
C6-C8-C9: 119.5
C6-C8-C11: 114.7
C9-C8-C11: 87.6
C8-C9-C10: 88.2

**N#CCC=N**

bond: length (Å)
N1#C2: 1.156
C2-C3: 1.458
C3-C4: 1.516
C4=N5: 1.265
C3-H6: 1.091
C3-H7: 1.091
C4-H8: 1.088
N5-H9: 1.022

angle: value (degrees)
N1-C2-C3: 176.9
C2-C3-C4: 112.3
C3-C4-N5: 127.7

**O=C(CCCl)/N=C/S**

bond: length (Å)
O1=C2: 1.206
C2-C3: 1.509
C3-C4: 1.514
C4-Cl5: 1.789
C2-N6: 1.419
N6=C7: 1.273
C7-S8: 1.733
C3-H9: 1.087
C3-H10: 1.094
C4-H11: 1.085
C4-H12: 1.085
C7-H13: 1.090
S8-H14: 1.339

angle: value (degrees)
O1-C2-C3: 123.4
O1-C2-N6: 123.3
C3-C2-N6: 113.2
C2-C3-C4: 112.7
C3-C4-Cl5: 110.5
C2-N6-C7: 114.8
N6-C7-S8: 123.8

**O=C(CCCl)/N=C\S**

bond: length (Å)
O1=C2: 1.209
C2-C3: 1.513
C3-C4: 1.510
C4-Cl5: 1.790
C2-N6: 1.398
N6=C7: 1.270
C7-S8: 1.750
C3-H9: 1.089
C3-H10: 1.093
C4-H11: 1.085
C4-H12: 1.084
C7-H13: 1.086
S8-H14: 1.340

angle: value (degrees)
O1-C2-C3: 122.9
O1-C2-N6: 123.1
C3-C2-N6: 113.7
C2-C3-C4: 111.4
C3-C4-Cl5: 110.1
C2-N6-C7: 122.0
N6-C7-S8: 130.1

**C=C[C@H]1CC[C@H](CCO)C[C@@H](F)C1**

bond: length (Å)
C1=C2: 1.332
C2-C3: 1.500
C3-C4: 1.535
C4-C5: 1.530
C5-C6: 1.533
C6-C7: 1.531
C7-C8: 1.514
C8-O9: 1.424
C6-C10: 1.534
C10-C11: 1.517
C11-F12: 1.402
C11-C13: 1.515
C13-C3: 1.532
C1-H14: 1.080
C1-H15: 1.082
C2-H16: 1.087
C3-H17: 1.096
C4-H18: 1.091
C4-H19: 1.095
C5-H20: 1.091
C5-H21: 1.096
C6-H22: 1.092
C7-H23: 1.092
C7-H24: 1.095
C8-H25: 1.093
C8-H26: 1.094
O9-H27: 0.958
C10-H28: 1.091
C10-H29: 1.092
C11-H30: 1.093
C13-H31: 1.091
C13-H32: 1.094

angle: value (degrees)
C1-C2-C3: 124.7
C2-C3-C4: 110.2
C2-C3-C13: 108.8
C4-C3-C13: 114.5
C3-C4-C5: 113.6
C4-C5-C6: 116.1
C5-C6-C7: 110.7
C5-C6-C10: 114.1
C7-C6-C10: 110.1
C6-C7-C8: 114.2
C7-C8-O9: 107.9
C6-C10-C11: 115.0
C10-C11-F12: 107.9
C10-C11-C13: 113.9

**C=C[C@H]1CC[C@@H](CCO)C[C@H](F)C1**

bond: length (Å)
C1=C2: 1.332
C2-C3: 1.506
C3-C4: 1.531
C4-C5: 1.533
C5-C6: 1.525
C6-C7: 1.526
C7-C8: 1.523
C8-O9: 1.418
C6-C10: 1.532
C10-C11: 1.515
C11-F12: 1.411
C11-C13: 1.514
C13-C3: 1.540
C1-H14: 1.081
C1-H15: 1.080
C2-H16: 1.086
C3-H17: 1.095
C4-H18: 1.090
C4-H19: 1.094
C5-H20: 1.094
C5-H21: 1.093
C6-H22: 1.091
C7-H23: 1.092
C7-H24: 1.095
C8-H25: 1.094
C8-H26: 1.089
O9-H27: 0.961
C10-H28: 1.091
C10-H29: 1.093
C11-H30: 1.091
C13-H31: 1.092
C13-H32: 1.094

angle: value (degrees)
C1-C2-C3: 127.2
C2-C3-C4: 113.7
C2-C3-C13: 106.5
C4-C3-C13: 111.8
C3-C4-C5: 114.9
C4-C5-C6: 115.3
C5-C6-C7: 110.7
C5-C6-C10: 112.4
C7-C6-C10: 112.4
C6-C7-C8: 113.7
C7-C8-O9: 112.9
C6-C10-C11: 112.4
C10-C11-F12: 107.0
C10-C11-C13: 117.1